Isomers, computed (gas phase, 298.15 K)

C11H10F3N5O3S (±1.4 kJ/mol)

isomer: ΔH relative to the lowest isomer listed (kJ/mol)
- C=C(c1c([C@H](C)c2nnno2)noc1SC/C=N/O)C(F)(F)F: 0
- C=C(c1c([C@H](C)c2nnno2)noc1SC/C=N\O)C(F)(F)F: 13

C8H13NO4 (±1 kJ/mol)

- COC(=O)[C@H]1C(=O)OC[C@@H]1N(C)C: 0
- COC(=O)[C@H]1C(=O)OC[C@H]1N(C)C: 3

C16H11NO (±3 kJ/mol)

- O=Cc1ccc2ccc(-c3ccccc3)nc2c1: 0
- O=Cc1ccc2ccc(-c3ccccc3)cc2n1: 5
- N#Cc1ccc2cc(Cc3ccccc3)oc2c1: 47
- N#Cc1cc2ccc(Cc3ccccc3)cc2o1: 74
- N#Cc1ccc(/C=C/c2cccc(C=O)c2)cc1: 87
- N#Cc1ccc(-c2cccc(/C=C/C=O)c2)cc1: 87
- N#Cc1ccc(C=C=COc2ccccc2)cc1: 239
- N#Cc1ccc(CC#COc2ccccc2)cc1: 283

C17H17N3OS (±1.3 kJ/mol)

- O=C(N[C@H]1CC[C@@H](/C=C/c2cccnn2)S1)c1ccccc1: 0
- O=C(N[C@H]1CC[C@H](/C=C/c2cccnn2)S1)c1ccccc1: 4
- O=C(N[C@H]1CC[C@@H](/C=C\c2cccnn2)S1)c1ccccc1: 7
- O=C(N[C@H]1CC[C@H](/C=C\c2cccnn2)S1)c1ccccc1: 9